## Bond strengths of COc1ccc(C=COCN(C)C)cc1 (computed, isolated molecules, 298.15 K, machine-learned potential, ±3 kJ/mol)

bond: radicals formed | bond dissociation enthalpy (kJ/mol)
C-C: COc1cc[c]cc1 + [CH]=COCN(C)C | 493.3
C-H: COc1[c]cc(C=COCN(C)C)cc1 + [H] (hydrogen atom) | 471.6
C-H: COc1c[c]c(C=COCN(C)C)cc1 + [H] (hydrogen atom) | 470.3
C-H: COc1ccc(C=[C]OCN(C)C)cc1 + [H] (hydrogen atom) | 449.2
C-H: COc1ccc([C]=COCN(C)C)cc1 + [H] (hydrogen atom) | 436.8
C-O: C[O] (methoxy radical) + CN(C)COC=Cc1cc[c]cc1 | 425.7
C-O: [CH]=Cc1ccc(OC)cc1 + CN(C)C[O] | 417.7
C-H: [CH2]Oc1ccc(C=COCN(C)C)cc1 + [H] (hydrogen atom) | 410.1
C-H: COc1ccc(C=CO[CH]N(C)C)cc1 + [H] (hydrogen atom) | 397.9
C-H: [CH2]N(C)COC=Cc1ccc(OC)cc1 + [H] (hydrogen atom) | 395.3
C-N: C[N]COC=Cc1ccc(OC)cc1 + [CH3] (methyl radical) | 345.1
C-N: [CH2]OC=Cc1ccc(OC)cc1 + C[N]C | 344.2
C-O: [CH3] (methyl radical) + CN(C)COC=Cc1ccc([O])cc1 | 249.4
C-O: COc1ccc(C=C[O])cc1 + [CH2]N(C)C | 215.4